Distorted molecules, computed positions (Å) and forces (eV/Å, ±0.009). Atoms in the order of the SMILES, hydrogens last

CC(=O)N/C=N\C(=O)CC(N)=O

Energy above the relaxed shape: 0.737 eV

21
positions, forces
C 1.558 -3.693 -0.125 -0.865 0.987 -1.383
C 1.657 -2.420 0.636 -0.364 0.053 -0.055
O 2.457 -2.251 1.503 1.044 0.288 1.053
N 0.729 -1.411 0.320 0.951 -2.063 0.113
C 0.693 -0.272 0.985 0.255 1.839 -0.507
N -0.121 0.710 0.714 -0.299 0.787 0.128
C -1.124 0.634 -0.300 0.540 -4.100 -0.486
O -1.283 -0.385 -1.035 0.506 2.098 1.290
C -2.091 1.733 -0.380 3.136 2.760 4.434
C -1.417 3.096 -0.707 -2.042 1.264 -3.297
N -0.361 3.554 -0.031 0.617 -0.446 0.681
O -1.922 3.773 -1.633 0.682 -1.128 1.573
H 0.576 -4.112 0.040 -0.284 -0.207 -0.089
H 2.300 -4.365 0.213 0.741 -0.536 0.195
H 1.657 -3.461 -1.211 -0.029 -0.384 0.687
H 0.074 -1.579 -0.397 -1.073 0.138 -0.926
H 1.554 -0.160 1.686 -1.140 0.077 -0.242
H -2.870 1.542 -0.989 -2.276 -0.464 -2.091
H -2.424 1.944 0.698 0.087 -0.622 -1.336
H 0.108 2.884 0.571 0.138 0.430 -0.057
H 0.075 4.411 -0.379 -0.327 -0.772 0.314

CCC[C@H](Cl)c1ccc(C(F)(F)F)cc1

Energy above the relaxed shape: 2.033 eV

27
positions, forces
C -3.196 -1.869 0.674 1.131 -1.249 3.770
C -1.681 -1.652 0.647 0.034 -2.872 -0.095
C -1.146 -0.895 1.820 -0.076 -2.034 0.813
C 0.369 -0.792 1.790 -0.991 2.655 -0.823
Cl 0.877 -0.040 3.287 0.480 0.450 1.083
C 0.852 0.091 0.609 -4.672 1.428 7.069
C 0.450 1.422 0.540 0.795 0.713 -2.861
C 0.833 2.072 -0.654 -1.523 2.678 1.489
C 1.579 1.444 -1.635 -0.054 1.809 -0.138
C 2.033 2.316 -2.780 -4.482 -2.406 -3.814
F 2.234 1.513 -3.924 0.199 0.767 1.562
F 0.998 3.190 -3.271 1.730 -1.237 1.548
F 3.061 2.989 -2.588 2.649 1.934 0.685
C 1.974 0.168 -1.445 0.992 -1.223 -1.170
C 1.540 -0.486 -0.265 5.836 -5.852 -6.810
H -3.428 -2.476 1.676 0.273 0.950 -2.202
H -3.671 -0.930 0.855 -0.702 0.587 -0.536
H -3.487 -2.434 -0.173 -0.740 -0.205 -0.692
H -1.190 -2.719 0.557 -0.650 1.992 0.242
H -1.447 -1.146 -0.242 0.485 0.699 -1.394
H -1.695 0.016 1.929 0.204 0.991 -0.006
H -1.410 -1.488 2.712 0.138 0.264 -0.072
H 0.845 -1.726 1.770 0.409 -1.323 -0.250
H -0.174 1.924 1.236 -0.207 0.105 0.644
H 0.547 3.182 -0.836 0.399 -2.093 0.457
H 2.605 -0.277 -2.260 -0.730 0.014 1.216
H 1.883 -1.619 -0.219 -0.928 2.458 0.287